Conformers (computed, gas phase, atoms numbered as in the SMILES, hydrogens last, machine-learned potential, ±0.004 eV):

**CO[C@]1(NN)C[C@@H](C)C[C@H](C(C)=O)O1**

conformer	shape	ΔE (eV)
1	C1-O2-C3-N4 73°; O2-C3-N4-N5 169°; C3-N4-N5-H19 88°; C9-C10-C11-C12 -175°; O2 on C3 axial; N4 on C3 equatorial; C8 on C7 equatorial; C11 on C10 axial	0.000
2	C1-O2-C3-N4 -175°; O2-C3-N4-N5 -59°; C3-N4-N5-H19 31°; C9-C10-C11-C12 -110°; O2 on C3 equatorial; N4 on C3 axial; C8 on C7 axial; C11 on C10 equatorial	0.102
3	C1-O2-C3-N4 -175°; O2-C3-N4-N5 48°; C3-N4-N5-H19 -31°; C9-C10-C11-C12 -90°	0.165
4	C1-O2-C3-N4 62°; O2-C3-N4-N5 66°; C3-N4-N5-H19 32°; C9-C10-C11-C12 -98°	0.172
5	C1-O2-C3-N4 180°; O2-C3-N4-N5 -67°; C3-N4-N5-H19 -161°; C9-C10-C11-C12 -99°	0.194

**CC(C)[C@H]1CCN(N)C(=O)C1**

conformer	shape	ΔE (eV)
1	C1-C2-C4-C5 60°; C6-N7-N8-H24 -137°	0.000
2	C1-C2-C4-C5 -61°; C6-N7-N8-H24 113°	0.012
3	C1-C2-C4-C5 -179°; C6-N7-N8-H24 -118°	0.136
4	C1-C2-C4-C5 58°; C6-N7-N8-H24 -119°	0.150
5	C1-C2-C4-C5 59°; C6-N7-N8-H24 -126°	0.151

**CC(C)CC[C@H](C)C#N**

conformer	shape	ΔE (eV)
1	C1-C2-C4-C5 180°; C2-C4-C5-C6 57°; C4-C5-C6-C7 178°	0.000
2	C1-C2-C4-C5 -61°; C2-C4-C5-C6 -176°; C4-C5-C6-C7 -175°	0.000
3	C1-C2-C4-C5 64°; C2-C4-C5-C6 179°; C4-C5-C6-C7 -176°	0.032
4	C1-C2-C4-C5 175°; C2-C4-C5-C6 -170°; C4-C5-C6-C7 -64°	0.032
5	C1-C2-C4-C5 -57°; C2-C4-C5-C6 -56°; C4-C5-C6-C7 -59°	0.035

**C[S@](=O)CC(=O)[C@H](O)C=O**

conformer	shape	ΔE (eV)
1	C1-S2-C4-C5 77°; S2-C4-C5-O6 -87°; C4-C5-C7-O8 17°; C5-C7-O8-H17 -131°; C5-C7-C9-O10 141°; hydrogen bond O8-H···O10 2.02 Å	0.000
2	C1-S2-C4-C5 64°; S2-C4-C5-O6 -98°; C4-C5-C7-O8 2°; C5-C7-O8-H17 -79°; C5-C7-C9-O10 132°; hydrogen bond O8-H···O3 2.01 Å	0.029
3	C1-S2-C4-C5 68°; S2-C4-C5-O6 -90°; C4-C5-C7-O8 -18°; C5-C7-O8-H17 -54°; C5-C7-C9-O10 -101°; hydrogen bond O8-H···O3 1.82 Å	0.072
4	C1-S2-C4-C5 143°; S2-C4-C5-O6 78°; C4-C5-C7-O8 171°; C5-C7-O8-H17 3°; C5-C7-C9-O10 -79°; hydrogen bond O8-H···O6 2.02 Å	0.113
5	C1-S2-C4-C5 164°; S2-C4-C5-O6 85°; C4-C5-C7-O8 24°; C5-C7-O8-H17 49°; C5-C7-C9-O10 -18°; hydrogen bond O8-H···O3 1.80 Å	0.114

**C[S@](=O)CC(=O)[C@@H](O)C=O**

conformer	shape	ΔE (eV)
1	C1-S2-C4-C5 67°; S2-C4-C5-O6 -88°; C4-C5-C7-O8 -25°; C5-C7-O8-H17 -51°; C5-C7-C9-O10 20°; hydrogen bond O8-H···O3 1.81 Å	0.000
2	C1-S2-C4-C5 77°; S2-C4-C5-O6 -80°; C4-C5-C7-O8 -171°; C5-C7-O8-H17 -4°; C5-C7-C9-O10 82°; hydrogen bond O8-H···O6 2.01 Å	0.033
3	C1-S2-C4-C5 73°; S2-C4-C5-O6 -87°; C4-C5-C7-O8 26°; C5-C7-O8-H17 130°; C5-C7-C9-O10 -130°; hydrogen bond O8-H···O10 2.02 Å	0.045
4	C1-S2-C4-C5 170°; S2-C4-C5-O6 98°; C4-C5-C7-O8 -5°; C5-C7-O8-H17 77°; C5-C7-C9-O10 -131°; hydrogen bond O8-H···O3 1.97 Å	0.051

**NC(=O)c1cccnc1N**

conformer	shape	ΔE (eV)
1	H11-N1-C2-O3 -158°; N1-C2-C4-C5 17°; N8-C9-N10-H16 166°; hydrogen bond N10-H···O3 1.94 Å	0.000
2	H11-N1-C2-O3 161°; N1-C2-C4-C5 159°; N8-C9-N10-H16 13°	0.103